Electron affinities of radicals, computed (isolated molecules, 298.15 K, ±0.6 kcal/mol):

radical: anion, electron affinity (kcal/mol)
- CS[CH]C(=O)c1cccc(NC(C)=O)c1: CS[CH-]C(=O)c1cccc(NC(C)=O)c1, 49.4
- CS[CH]C(=O)c1cccc(F)c1: CS[CH-]C(=O)c1cccc(F)c1, 49.5
- [CH2]C(=O)Nc1cccc(C(=O)CSC)c1: [CH2-]C(=O)Nc1cccc(C(=O)CSC)c1, 51.8
- CSCC(=O)c1cccc([N]C(C)=O)c1: CSCC(=O)c1cccc([N-]C(C)=O)c1, 70.0